# Enthalpies of isomers (calculated, isolated molecules, 298.15 K, ±0.2 kcal/mol)

## C6H7ClO

{"isomer": "C=C/C=C/C(=O)CCl", "delta_h_relative_to_the_lowest_isomer_listed_kcal_per_mol": 0.0}
{"isomer": "C=C/C=C\\C(=O)CCl", "delta_h_relative_to_the_lowest_isomer_listed_kcal_per_mol": 1.8}

## C10H15ClN2O2

{"isomer": "CC[C@H](CCl)[C@](C)(C=O)c1nonc1C", "delta_h_relative_to_the_lowest_isomer_listed_kcal_per_mol": 0.0}
{"isomer": "CC[C@H](CCl)[C@@](C)(C=O)c1nonc1C", "delta_h_relative_to_the_lowest_isomer_listed_kcal_per_mol": 0.6}

## C15H28N2O5S

{"isomer": "C[C@H]1CC[C@H](N(C(N)=O)S(=O)(=O)[C@@H]2CCCCO2)[C@H](CCO)C1", "delta_h_relative_to_the_lowest_isomer_listed_kcal_per_mol": 0.0}
{"isomer": "C[C@H]1CC[C@H](N(C(N)=O)S(=O)(=O)[C@H]2CCCCO2)[C@H](CCO)C1", "delta_h_relative_to_the_lowest_isomer_listed_kcal_per_mol": 0.8}
{"isomer": "C[C@H]1CC[C@@H](N(C(N)=O)S(=O)(=O)[C@H]2CCCCO2)[C@H](CCO)C1", "delta_h_relative_to_the_lowest_isomer_listed_kcal_per_mol": 3.9}

## C6H7N3S

{"isomer": "C1C[C@@H]2Sc3n[nH]nc3[C@H]12", "delta_h_relative_to_the_lowest_isomer_listed_kcal_per_mol": 0.0}
{"isomer": "C1C[C@H]2c3n[nH]nc3S[C@H]12", "delta_h_relative_to_the_lowest_isomer_listed_kcal_per_mol": 22.2}